Geometry and vibrations (computed, gas phase, Å, at the energy minimum)

**CC(=O)OC/C=N\CC#N, C6H8N2O2**

18
C6H8N2O2
C -2.067 2.024 -1.330
C -1.109 0.965 -0.882
O -0.170 0.550 -1.512
O -1.422 0.516 0.352
C -0.531 -0.491 0.855
C 0.735 0.166 1.339
N 1.941 -0.099 1.041
C 2.193 -1.163 0.064
C 1.799 -2.483 0.566
N 1.450 -3.503 0.984
H -1.937 2.909 -0.709
H -1.870 2.271 -2.367
H -3.090 1.678 -1.205
H -1.055 -0.941 1.695
H -0.359 -1.243 0.092
H 0.579 0.987 2.036
H 1.655 -0.962 -0.865
H 3.257 -1.181 -0.151

Harmonic vibrations (cm^-1): 42, 49, 61, 93, 96, 169, 243, 306, 330, 355, 409, 498, 526, 612, 631, 692, 815, 882, 923, 988, 998, 1022, 1034, 1075, 1081, 1133, 1256, 1275, 1310, 1358, 1377, 1410, 1426, 1478, 1481, 1488, 1506, 1720, 1798, 2293, 3053, 3069, 3097, 3115, 3127, 3145, 3165, 3185
Zero-point energy: 366.0 kJ/mol
Entropy at 298.15 K (vibrations below 60 cm^-1 counted as 60): 433.5 J/(mol K)
Rotational constants (GHz): 2.884, 0.710, 0.703

**CC(=O)OC/C=N\CC(=O)O, C6H9NO4**

20
C6H9NO4
C -3.562 0.087 -0.544
C -2.114 -0.039 -0.181
O -1.550 -1.063 0.109
O -1.497 1.159 -0.223
C -0.090 1.112 0.079
C 0.660 0.648 -1.140
N 1.490 -0.305 -1.257
C 1.812 -1.097 -0.086
C 2.660 -0.341 0.908
O 2.663 0.851 1.064
O 3.408 -1.179 1.649
H -3.643 0.359 -1.595
H -4.026 0.877 0.039
H -4.059 -0.860 -0.371
H 0.076 0.486 0.948
H 0.188 2.136 0.314
H 0.436 1.212 -2.044
H 2.355 -1.986 -0.396
H 0.909 -1.425 0.441
H 3.883 -0.631 2.286

Harmonic vibrations (cm^-1): 40, 44, 59, 78, 90, 108, 196, 248, 321, 339, 413, 452, 509, 529, 576, 613, 647, 671, 710, 815, 878, 916, 988, 1006, 1031, 1048, 1073, 1074, 1135, 1178, 1244, 1272, 1304, 1320, 1374, 1410, 1416, 1427, 1472, 1481, 1488, 1505, 1724, 1795, 1816, 3026, 3068, 3108, 3111, 3131, 3144, 3177, 3184, 3771
Zero-point energy: 410.0 kJ/mol
Entropy at 298.15 K (vibrations below 60 cm^-1 counted as 60): 453.9 J/(mol K)
Rotational constants (GHz): 2.501, 0.550, 0.528

**CC(=O)OC/C=N\CC(C)(C)C, C9H17NO2**

29
C9H17NO2
C -4.593 -0.875 1.314
C -3.200 -0.488 0.921
O -2.835 -0.198 -0.188
O -2.371 -0.506 1.986
C -1.016 -0.157 1.684
C -0.331 -1.299 0.968
N 0.823 -1.311 0.446
C 1.634 -0.105 0.482
C 1.857 0.469 -0.925
C 2.486 -0.586 -1.830
C 0.528 0.935 -1.513
C 2.801 1.661 -0.795
H -5.253 -0.755 0.463
H -4.598 -1.913 1.643
H -4.929 -0.263 2.148
H -0.999 0.750 1.083
H -0.553 0.034 2.650
H -0.918 -2.215 0.918
H 2.604 -0.390 0.896
H 1.222 0.683 1.123
H 1.826 -1.443 -1.949
H 3.429 -0.942 -1.412
H 2.690 -0.162 -2.814
H 0.674 1.308 -2.527
H -0.199 0.124 -1.553
H 0.100 1.746 -0.920
H 2.385 2.421 -0.131
H 2.966 2.122 -1.769
H 3.770 1.354 -0.398

Harmonic vibrations (cm^-1): 27, 33, 45, 70, 80, 103, 193, 208, 227, 267, 280, 293, 320, 343, 349, 393, 405, 410, 468, 551, 592, 611, 687, 748, 814, 877, 935, 944, 952, 957, 962, 1002, 1006, 1055, 1064, 1073, 1074, 1094, 1097, 1231, 1252, 1272, 1290, 1308, 1324, 1361, 1372, 1401, 1404, 1408, 1418, 1430, 1474, 1481, 1485, 1488, 1491, 1494, 1502, 1513, 1517, 1525, 1723, 1802, 2995, 3022, 3025, 3031, 3060, 3067, 3078, 3094, 3098, 3098, 3099, 3105, 3117, 3130, 3135, 3143, 3183
Zero-point energy: 664.2 kJ/mol
Entropy at 298.15 K (vibrations below 60 cm^-1 counted as 60): 499.6 J/(mol K)
Rotational constants (GHz): 2.059, 0.413, 0.392